**Computed bonds broken and formed (isolated molecules, 298.15 K, bond dissociation enthalpies in kJ/mol, from a machine-learned potential, ±2 kJ/mol)**

C#CCC(C)COC(C)=O + Cl (hydrogen chloride) -> CC(=O)OCl + C#CCC(C)C: ΔH 183.6 kJ/mol
  broken: O-C in C#CCC(C)COC(C)=O 375.6, Cl-H in Cl (hydrogen chloride) 431.1
  formed: O-Cl in CC(=O)OCl 196.7, C-H in C#CCC(C)C 426.4

CC(C)(C)C1CCCC(C#N)C1 + ClCl (chlorine) -> CC(C)(C)C1CCCC(Cl)(C#N)C1 + Cl (hydrogen chloride): ΔH -116.6 kJ/mol
  broken: C-H in CC(C)(C)C1CCCC(C#N)C1 377.9, Cl-Cl in ClCl (chlorine) 242.0
  formed: C-Cl in CC(C)(C)C1CCCC(Cl)(C#N)C1 305.4, H-Cl in Cl (hydrogen chloride) 431.1

NC(=O)c1coc(Cc2ccccc2)n1 + S (hydrogen sulfide) -> Sc1ccccc1 (thiophenol) + Cc1nc(C(N)=O)co1: ΔH 13.5 kJ/mol
  broken: C-C in NC(=O)c1coc(Cc2ccccc2)n1 379.9, S-H in S (hydrogen sulfide) 380.5
  formed: C-S in Sc1ccccc1 (thiophenol) 366.4, C-H in Cc1nc(C(N)=O)co1 380.5